# Isomers of C8H16OS2, computed (isolated molecules, 298.15 K, ±0.9 kJ/mol)

isomer,ΔH relative to the lowest isomer listed (kJ/mol)
CS[C@@H]1CC[C@@H]([S@](C)=O)CC1,0.0
CS[C@@H]1CC[C@H]([S@](C)=O)CC1,2.3